Bonds broken and formed (computed, isolated molecules, 298.15 K, bond dissociation enthalpies in kJ/mol, machine-learned potential, ±2 kJ/mol)

N#CCC(N)C(=O)NCOc1ccccc1 + [H][H] -> NCOc1ccccc1 + N#CCC(N)C=O; broken N-C in N#CCC(N)C(=O)NCOc1ccccc1 420, H-H in [H][H] 435; formed N-H in NCOc1ccccc1 429, C-H in N#CCC(N)C=O 376; ΔH 855 - 805 = 50 kJ/mol

Nc1ccc(CP(=O)(O)O)cc1 + S -> Nc1ccc(S)cc1 + CP(=O)(O)O; broken C-C in Nc1ccc(CP(=O)(O)O)cc1 439, S-H in S 380; formed C-S in Nc1ccc(S)cc1 370, C-H in CP(=O)(O)O 435; ΔH 819 - 805 = 14 kJ/mol

CC(=O)Oc1ccc(N)s1 + S -> NS + CC(=O)Oc1cccs1; broken N-C in CC(=O)Oc1ccc(N)s1 435, S-H in S 380; formed N-S in NS 279, C-H in CC(=O)Oc1cccs1 492; ΔH 815 - 771 = 44 kJ/mol

CN(C)c1cnc(C(=O)O)cn1 + CCl -> COC(=O)c1cnc(N(C)C)cn1 + Cl; broken O-H in CN(C)c1cnc(C(=O)O)cn1 467, C-Cl in CCl 350; formed O-C in COC(=O)c1cnc(N(C)C)cn1 364, H-Cl in Cl 431; ΔH 817 - 795 = 22 kJ/mol

COc1cnc(C(C)C)cn1 + S -> CS + CCc1cnc(OC)cn1; broken C-C in COc1cnc(C(C)C)cn1 322, S-H in S 380; formed C-S in CS 311, C-H in CCc1cnc(OC)cn1 366; ΔH 702 - 677 = 25 kJ/mol

O=NOc1ncccc1C(=O)O + [H][H] -> O=NO + O=C(O)c1cccnc1; broken O-C in O=NOc1ncccc1C(=O)O 292, H-H in [H][H] 435; formed O-H in O=NO 330, C-H in O=C(O)c1cccnc1 453; ΔH 727 - 783 = -56 kJ/mol